# Calculated electron affinities of radicals (isolated molecules, 298.15 K, ±2 kJ/mol)

| radical | anion | electron affinity (kJ/mol) |
| --- | --- | --- |
| NCc1cnccc1[S] | NCc1cnccc1[S-] | 297 |